Computed effects of one substituent (gas phase, 298.15 K, ±0.02 eV)

**Bond dissociation enthalpy**

substituent	molecule	product	bond dissociation enthalpy (eV)
2-thienyl	O=C(CBr)C(O)c1cccs1	O=C(CBr)[C](O)c1cccs1 + [H]	3.114
methylthio	CSC(O)C(=O)CBr	CS[C](O)C(=O)CBr + [H]	3.337
benzyl	O=C(CBr)C(O)Cc1ccccc1	O=C(CBr)[C](O)Cc1ccccc1 + [H]	3.365
H	O=C(CO)CBr	O=C([CH]O)CBr + [H]	3.453
aminomethyl	NCC(O)C(=O)CBr	NC[C](O)C(=O)CBr + [H]	3.516
chloro	O=C(CBr)C(O)Cl	O=C(CBr)[C](O)Cl + [H]	3.584

substituent	molecule	product	bond dissociation enthalpy (eV)
dimethylamino	C=Cc1ncccc1N(C)C	C=Cc1nc[c]cc1N(C)C + [H]	4.883
methoxy	C=Cc1ncccc1OC	C=Cc1nc[c]cc1OC + [H]	4.899
tert-butyl	C=Cc1ncccc1C(C)(C)C	C=Cc1nc[c]cc1C(C)(C)C + [H]	4.904
amino	C=Cc1ncccc1N	C=Cc1nc[c]cc1N + [H]	4.905
isopropyl	C=Cc1ncccc1C(C)C	C=Cc1nc[c]cc1C(C)C + [H]	4.907
hydroxy	C=Cc1ncccc1O	C=Cc1nc[c]cc1O + [H]	4.911
cyclopropyl	C=Cc1ncccc1C1CC1	C=Cc1nc[c]cc1C1CC1 + [H]	4.911
methylthio	C=Cc1ncccc1SC	C=Cc1nc[c]cc1SC + [H]	4.912
ethyl	C=Cc1ncccc1CC	C=Cc1nc[c]cc1CC + [H]	4.913
methyl	C=Cc1ncccc1C	C=Cc1nc[c]cc1C + [H]	4.914
acetamido	C=Cc1ncccc1NC(C)=O	C=Cc1nc[c]cc1NC(C)=O + [H]	4.915
aminomethyl	C=Cc1ncccc1CN	C=Cc1nc[c]cc1CN + [H]	4.916
benzyl	C=Cc1ncccc1Cc1ccccc1	C=Cc1nc[c]cc1Cc1ccccc1 + [H]	4.917
phenyl	C=Cc1ncccc1-c1ccccc1	C=Cc1nc[c]cc1-c1ccccc1 + [H]	4.918
vinyl	C=Cc1cccnc1C=C	C=Cc1c[c]cnc1C=C + [H]	4.919
mercapto	C=Cc1ncccc1S	C=Cc1nc[c]cc1S + [H]	4.919
bromo	C=Cc1ncccc1Br	C=Cc1nc[c]cc1Br + [H]	4.924
hydroxymethyl	C=Cc1ncccc1CO	C=Cc1nc[c]cc1CO + [H]	4.924
fluoro	C=Cc1ncccc1F	C=Cc1nc[c]cc1F + [H]	4.924
acetoxy	C=Cc1ncccc1OC(C)=O	C=Cc1nc[c]cc1OC(C)=O + [H]	4.925
chloro	C=Cc1ncccc1Cl	C=Cc1nc[c]cc1Cl + [H]	4.927
H	C=Cc1ccccn1 (2-vinylpyridine)	C=Cc1cc[c]cn1 + [H]	4.927
ethynyl	C#Cc1cccnc1C=C	C#Cc1c[c]cnc1C=C + [H]	4.932
acetyl	C=Cc1ncccc1C(C)=O	C=Cc1nc[c]cc1C(C)=O + [H]	4.933
formyl	C=Cc1ncccc1C=O	C=Cc1nc[c]cc1C=O + [H]	4.935
methoxycarbonyl	C=Cc1ncccc1C(=O)OC	C=Cc1nc[c]cc1C(=O)OC + [H]	4.936
carbamoyl	C=Cc1ncccc1C(N)=O	C=Cc1nc[c]cc1C(N)=O + [H]	4.937
carboxy	C=Cc1ncccc1C(=O)O	C=Cc1nc[c]cc1C(=O)O + [H]	4.941
methylsulfonyl	C=Cc1ncccc1S(C)(=O)=O	C=Cc1nc[c]cc1S(C)(=O)=O + [H]	4.951
trifluoromethyl	C=Cc1ncccc1C(F)(F)F	C=Cc1nc[c]cc1C(F)(F)F + [H]	4.955
cyano	C=Cc1ncccc1C#N	C=Cc1nc[c]cc1C#N + [H]	4.959
nitro	C=Cc1ncccc1[N+](=O)[O-]	C=Cc1nc[c]cc1[N+](=O)[O-] + [H]	4.963

**Proton affinity**

substituent	molecule	product	proton affinity (eV)
fluoro	CCC(=O)C(=O)F	CCC(=O)C(=[OH+])F	7.353
H	CCC(=O)C=O	CCC(=O)C=[OH+]	7.765
4-(trifluoromethyl)phenyl	CCC(=O)C(=O)c1ccc(C(F)(F)F)cc1	CCC(=O)C(=[OH+])c1ccc(C(F)(F)F)cc1	8.465
methylthio	CCC(=O)C(=O)SC	CCC(=O)C(=[OH+])SC	8.606
trimethylsilyl	CCC(=O)C(=O)[Si](C)(C)C	CCC(=O)C(=[OH+])[Si](C)(C)C	8.609
propynyl	CC#CC(=O)C(=O)CC	CC#CC(=[OH+])C(=O)CC	8.610
dimethylamino	CCC(=O)C(=O)N(C)C	CCC(=O)C(=[OH+])N(C)C	9.212